Bond lengths and angles (calculated, gas phase, atoms numbered as in the SMILES, hydrogens last):

CO/C(CCc1ccccc1)=N\CC#N:

bond	length (Å)
C1-O2	1.428
O2-C3	1.349
C3-C4	1.506
C4-C5	1.539
C5-C6	1.503
C6:C7	1.395
C7:C8	1.391
C8:C9	1.391
C9:C10	1.392
C10:C11	1.391
C3=N12	1.273
N12-C13	1.457
C13-C14	1.471
C14#N15	1.156
C11:C6	1.396

angle	value (degrees)
C1-O2-C3	121.0
O2-C3-C4	121.7
O2-C3-N12	119.8
C4-C3-N12	118.5
C3-C4-C5	111.4
C4-C5-C6	112.0
C5-C6-C7	120.5
C5-C6-C11	120.6
C7-C6-C11	118.8
C6-C7-C8	120.7
C7-C8-C9	120.1
C8-C9-C10	119.7
C9-C10-C11	120.0
C10-C11-C6	120.7

CO/C(CCc1ccccc1)=N\CC(F)F:

bond	length (Å)
C1-O2	1.423
O2-C3	1.359
C3-C4	1.504
C4-C5	1.530
C5-C6	1.506
C6:C7	1.394
C7:C8	1.391
C8:C9	1.390
C9:C10	1.391
C10:C11	1.390
C3=N12	1.266
N12-C13	1.448
C13-C14	1.504
C14-F15	1.360
C14-F16	1.360
C11:C6	1.396

angle	value (degrees)
C1-O2-C3	119.9
O2-C3-C4	119.2
O2-C3-N12	119.6
C4-C3-N12	121.2
C3-C4-C5	112.9
C4-C5-C6	111.8
C5-C6-C7	121.5
C5-C6-C11	119.8
C7-C6-C11	118.6
C6-C7-C8	120.5
C7-C8-C9	120.3
C8-C9-C10	119.6
C9-C10-C11	119.9
C10-C11-C6	121.0

CO/C(CCc1ccccc1)=N\CCC(=O)O:

bond	length (Å)
C1-O2	1.425
O2-C3	1.353
C3-C4	1.500
C4-C5	1.526
C5-C6	1.504
C6:C7	1.395
C7:C8	1.390
C8:C9	1.391
C9:C10	1.390
C10:C11	1.391
C3=N12	1.268
N12-C13	1.459
C13-C14	1.525
C14-C15	1.519
C15=O16	1.202
C15-O17	1.341
C11:C6	1.394

angle	value (degrees)
C1-O2-C3	119.6
O2-C3-C4	119.0
O2-C3-N12	119.5
C4-C3-N12	121.5
C3-C4-C5	113.4
C4-C5-C6	110.8
C5-C6-C7	120.6
C5-C6-C11	120.7
C7-C6-C11	118.6
C6-C7-C8	120.8
C7-C8-C9	120.1
C8-C9-C10	119.6
C9-C10-C11	120.1
C10-C11-C6	120.8

CO/C(CCc1ccccc1)=N/CCl:

bond	length (Å)
C1-O2	1.428
O2-C3	1.344
C3-C4	1.502
C4-C5	1.539
C5-C6	1.503
C6:C7	1.394
C7:C8	1.391
C8:C9	1.390
C9:C10	1.391
C10:C11	1.390
C3=N12	1.272
N12-C13	1.432
C13-Cl14	1.807
C11:C6	1.396

angle	value (degrees)
C1-O2-C3	115.9
O2-C3-C4	110.2
O2-C3-N12	119.8
C4-C3-N12	130.0
C3-C4-C5	111.6
C4-C5-C6	111.6
C5-C6-C7	120.8
C5-C6-C11	120.4
C7-C6-C11	118.7
C6-C7-C8	120.7
C7-C8-C9	120.1
C8-C9-C10	119.7
C9-C10-C11	120.0
C10-C11-C6	120.8

CO/C(CCc1ccccc1)=N/CN(C)C:

bond	length (Å)
C1-O2	1.425
O2-C3	1.352
C3-C4	1.503
C4-C5	1.538
C5-C6	1.503
C6:C7	1.396
C7:C8	1.390
C8:C9	1.391
C9:C10	1.390
C10:C11	1.391
C3=N12	1.268
N12-C13	1.452
C13-N14	1.456
N14-C15	1.454
N14-C16	1.451
C11:C6	1.394

angle	value (degrees)
C1-O2-C3	115.7
O2-C3-C4	109.8
O2-C3-N12	120.0
C4-C3-N12	130.1
C3-C4-C5	111.8
C4-C5-C6	111.6
C5-C6-C7	120.4
C5-C6-C11	120.8
C7-C6-C11	118.6
C6-C7-C8	120.9
C7-C8-C9	120.0
C8-C9-C10	119.6
C9-C10-C11	120.1
C10-C11-C6	120.8

CO/C(CCc1ccccc1)=N/CNC(C)=O:

bond	length (Å)
C1-O2	1.425
O2-C3	1.348
C3-C4	1.506
C4-C5	1.535
C5-C6	1.506
C6:C7	1.395
C7:C8	1.392
C8:C9	1.390
C9:C10	1.392
C10:C11	1.390
C3=N12	1.270
N12-C13	1.451
C13-N14	1.444
N14-C15	1.361
C15-C16	1.508
C15=O17	1.221
C11:C6	1.396

angle	value (degrees)
C1-O2-C3	116.0
O2-C3-C4	110.4
O2-C3-N12	119.4
C4-C3-N12	130.1
C3-C4-C5	112.6
C4-C5-C6	112.8
C5-C6-C7	121.0
C5-C6-C11	120.3
C7-C6-C11	118.6
C6-C7-C8	120.8
C7-C8-C9	120.1
C8-C9-C10	119.5
C9-C10-C11	120.2
C10-C11-C6	120.7